**Computed conformers of NC(=O)CN(C[N+](=O)[O-])[C@@H]1CCC[C@H](/C=N/O)[C@H](Cl)N1 (isolated molecules, atoms numbered as in the SMILES, hydrogens last, ±0.004 eV)**

| conformer | shape | energy above the lowest (eV) |
| --- | --- | --- |
| 1 | H21-N1-C2-O3 -8°; N1-C2-C4-N5 24°; C2-C4-N5-C6 -132°; C4-N5-C6-N7 110°; N5-C6-N7-O8 -10°; hydrogen bond N1-H···O8 2.14 Å | 0.000 |
| 2 | H21-N1-C2-O3 2°; N1-C2-C4-N5 20°; C2-C4-N5-C6 74°; C4-N5-C6-N7 -124°; N5-C6-N7-O8 -174°; hydrogen bond N1-H···O9 2.11 Å | 0.014 |
| 3 | H21-N1-C2-O3 3°; N1-C2-C4-N5 100°; C2-C4-N5-C6 -63°; C4-N5-C6-N7 -69°; N5-C6-N7-O8 92°; hydrogen bond N1-H···O8 2.30 Å; hydrogen bond N20-H···O3 2.08 Å | 0.032 |
| 4 | H21-N1-C2-O3 3°; N1-C2-C4-N5 19°; C2-C4-N5-C6 73°; C4-N5-C6-N7 -134°; N5-C6-N7-O8 -155°; hydrogen bond N1-H···O9 2.11 Å | 0.039 |
| 5 | H21-N1-C2-O3 9°; N1-C2-C4-N5 102°; C2-C4-N5-C6 -86°; C4-N5-C6-N7 71°; N5-C6-N7-O8 -124° | 0.094 |